## Computed conformers (gas phase, atoms numbered as in the SMILES, hydrogens last, machine-learned potential, ±0.4 kJ/mol)

### CN(C)c1cnc(C(=O)Nc2ccncc2N(C)C)[nH]1

| conformer | shape | ΔE (kJ/mol) |
| --- | --- | --- |
| 1 | C1-N2-C4-C5 1°; N6-C7-C8-O9 179°; C7-C8-N10-C11 -178°; C8-N10-C11-C12 6°; C15-C16-N17-C18 26° | 0.00 |
| 2 | C1-N2-C4-C5 4°; N6-C7-C8-O9 -178°; C7-C8-N10-C11 179°; C8-N10-C11-C12 -6°; C15-C16-N17-C18 -27° | 0.08 |
| 3 | C1-N2-C4-C5 4°; N6-C7-C8-O9 -179°; C7-C8-N10-C11 -179°; C8-N10-C11-C12 0°; C15-C16-N17-C18 110°; hydrogen bond N10-H···N6 2.26 Å | 20.20 |

### FCc1c[nH]c2ccccc12

| conformer | shape | ΔE (kJ/mol) |
| --- | --- | --- |
| 1 | F1-C2-C3-C4 -109° | 0.00 |
| 2 | F1-C2-C3-C4 1° | 4.39 |

19
FCc1c[nH]c2ccccc12 conformer 1, 0.00 kJ/mol
F 0.4242 -1.6352 -2.8817
C 1.1846 -0.5638 -2.4050
C 0.4403 0.2022 -1.3825
C -0.0849 1.4561 -1.5346
N -0.6954 1.8492 -0.3697
C -0.5805 0.8433 0.5632
C -1.0358 0.7794 1.8799
C -0.7650 -0.3790 2.5869
C -0.0636 -1.4474 2.0000
C 0.3840 -1.3774 0.6935
C 0.1300 -0.2127 -0.0420
H 1.4322 0.0640 -3.2598
H 2.0997 -0.9938 -1.9981
H -0.0645 2.1055 -2.3931
H -1.1571 2.7262 -0.2261
H -1.5781 1.5980 2.3325
H -1.1021 -0.4674 3.6098
H 0.1224 -2.3382 2.5828
H 0.9095 -2.2089 0.2442

19
FCc1c[nH]c2ccccc12 conformer 2, 4.39 kJ/mol
F 2.8703 -2.4752 -0.1597
C 1.5322 -2.2239 -0.4244
C 1.1827 -0.8407 -0.0083
C 2.0269 0.0780 0.5438
N 1.3379 1.2453 0.7929
C 0.0309 1.0909 0.4041
C -1.0385 1.9843 0.4603
C -2.2624 1.5426 -0.0106
C -2.4213 0.2442 -0.5264
C -1.3574 -0.6381 -0.5809
C -0.1060 -0.2169 -0.1097
H 0.9454 -2.9660 0.1194
H 1.3766 -2.3728 -1.4939
H 3.0719 -0.0138 0.7791
H 1.7296 2.0704 1.2028
H -0.9189 2.9832 0.8568
H -3.1132 2.2081 0.0191
H -3.3926 -0.0653 -0.8846
H -1.4940 -1.6345 -0.9797

### CSCOCC=O

| conformer | shape | ΔE (kJ/mol) |
| --- | --- | --- |
| 1 | C1-S2-C3-O4 66°; S2-C3-O4-C5 69°; C3-O4-C5-C6 73°; O4-C5-C6-O7 -5° | 0.00 |
| 2 | C1-S2-C3-O4 67°; S2-C3-O4-C5 70°; C3-O4-C5-C6 179°; O4-C5-C6-O7 -172° | 0.51 |
| 3 | C1-S2-C3-O4 66°; S2-C3-O4-C5 70°; C3-O4-C5-C6 -174°; O4-C5-C6-O7 -170° | 0.56 |
| 4 | C1-S2-C3-O4 68°; S2-C3-O4-C5 61°; C3-O4-C5-C6 -102°; O4-C5-C6-O7 -7° | 2.56 |
| 5 | C1-S2-C3-O4 64°; S2-C3-O4-C5 71°; C3-O4-C5-C6 -173°; O4-C5-C6-O7 3° | 5.59 |

15
CSCOCC=O conformer 1, 0.00 kJ/mol
C -0.0051 0.6614 -2.5344
S -1.1940 0.7195 -1.1817
C -0.6746 -0.7643 -0.2993
O 0.6218 -0.6879 0.2555
C 0.7334 0.2074 1.3236
C 0.0954 -0.2633 2.6071
O -0.5434 -1.2771 2.7294
H -0.1649 -0.2262 -3.1425
H 1.0104 0.6708 -2.1483
H -0.1680 1.5468 -3.1433
H -0.6467 -1.6027 -0.9901
H -1.4280 -0.9484 0.4661
H 0.3096 1.1902 1.0770
H 1.7975 0.3550 1.5172
H 0.2566 0.4187 3.4636

15
CSCOCC=O conformer 2, 0.51 kJ/mol
C 0.2110 0.3237 2.4700
S 0.2201 -1.2305 1.5583
C -1.0314 -0.8185 0.3271
O -0.6572 0.1879 -0.5798
C 0.3447 -0.2227 -1.4830
C 0.6407 0.9367 -2.3990
O 1.3556 0.8408 -3.3636
H -0.7609 0.4909 2.9293
H 0.4606 1.1521 1.8129
H 0.9651 0.2434 3.2484
H -1.9230 -0.4540 0.8313
H -1.2605 -1.7527 -0.1929
H 0.0161 -1.0787 -2.0818
H 1.2618 -0.5069 -0.9574
H 0.1573 1.8885 -2.1198

15
CSCOCC=O conformer 3, 0.56 kJ/mol
C 0.2971 -1.9267 -1.5118
S 0.1652 -1.9613 0.2849
C 1.1258 -0.4766 0.6391
O 0.5366 0.7199 0.1943
C -0.6086 1.0840 0.9321
C -1.2183 2.2912 0.2682
O -2.1104 2.9309 0.7637
H 1.3323 -2.0553 -1.8203
H -0.2958 -2.7527 -1.8953
H -0.0950 -0.9916 -1.9021
H 2.0874 -0.5441 0.1363
H 1.2792 -0.4654 1.7215
H -0.3561 1.3281 1.9689
H -1.3465 0.2750 0.9388
H -0.7930 2.5445 -0.7182

15
CSCOCC=O conformer 4, 2.56 kJ/mol
C -0.2164 -1.6028 -1.5066
S -0.2164 -1.6660 0.2938
C 1.2026 -0.6093 0.6175
O 1.0428 0.7533 0.2922
C 0.0118 1.3896 0.9922
C -1.2509 1.5917 0.1892
O -1.3694 1.3708 -0.9871
H -1.0467 -2.2173 -1.8444
H -0.3609 -0.5799 -1.8414
H 0.7133 -2.0126 -1.8955
H 2.0537 -0.9508 0.0339
H 1.4180 -0.7305 1.6829
H 0.3579 2.3870 1.2824
H -0.2539 0.8591 1.9129
H -2.0858 2.0176 0.7778

### N#C[C@H]1CC[C@@H](c2ccc(C(F)(F)F)cc2)C1

| conformer | shape | ΔE (kJ/mol) |
| --- | --- | --- |
| 1 | C5-C6-C7-C8 -115°; C9-C10-C11-F12 21° | 0.00 |
| 2 | C5-C6-C7-C8 -114°; C9-C10-C11-F12 -157° | 0.15 |
| 3 | C5-C6-C7-C8 -121°; C9-C10-C11-F12 14° | 3.13 |
| 4 | C5-C6-C7-C8 -125°; C9-C10-C11-F12 98° | 3.35 |
| 5 | C5-C6-C7-C8 -50°; C9-C10-C11-F12 152° | 6.61 |

### C=C[C@@H]1CC[C@@H](CC#N)CC1

| conformer | shape | ΔE (kJ/mol) |
| --- | --- | --- |
| 1 | C1-C2-C3-C4 -119°; C5-C6-C7-C8 62°; C2 on C3 equatorial; C7 on C6 equatorial | 0.00 |
| 2 | C1-C2-C3-C4 -118°; C5-C6-C7-C8 -175°; C2 on C3 equatorial; C7 on C6 equatorial | 0.13 |
| 3 | C1-C2-C3-C4 3°; C5-C6-C7-C8 62°; C2 on C3 equatorial; C7 on C6 equatorial | 1.41 |
| 4 | C1-C2-C3-C4 -117°; C5-C6-C7-C8 -176°; C2 on C3 axial; C7 on C6 axial | 13.91 |
| 5 | C1-C2-C3-C4 -119°; C5-C6-C7-C8 65°; C2 on C3 axial; C7 on C6 axial | 22.26 |

### COCCOC(=O)CCCl

| conformer | shape | ΔE (kJ/mol) |
| --- | --- | --- |
| 1 | C1-O2-C3-C4 174°; O2-C3-C4-O5 -68°; C3-C4-O5-C6 -81°; C4-O5-C6-O7 -1°; O5-C6-C8-C9 -144° | 0.00 |
| 2 | C1-O2-C3-C4 76°; O2-C3-C4-O5 62°; C3-C4-O5-C6 -99°; C4-O5-C6-O7 -7°; O5-C6-C8-C9 177° | 0.38 |
| 3 | C1-O2-C3-C4 -178°; O2-C3-C4-O5 65°; C3-C4-O5-C6 80°; C4-O5-C6-O7 1°; O5-C6-C8-C9 178° | 0.51 |
| 4 | C1-O2-C3-C4 179°; O2-C3-C4-O5 -71°; C3-C4-O5-C6 177°; C4-O5-C6-O7 1°; O5-C6-C8-C9 178° | 0.92 |
| 5 | C1-O2-C3-C4 -178°; O2-C3-C4-O5 70°; C3-C4-O5-C6 -175°; C4-O5-C6-O7 -1°; O5-C6-C8-C9 153° | 1.16 |